Molecules in contact, computed (isolated molecules, best geometry found, against the relaxed molecules far apart, ±0.4 kJ/mol)

pair: interaction energy (kJ/mol) | closest contact
- hydroxide ([OH-]) with dimethyl sulfone (CS(C)(=O)=O): -133 | O···H 1.86 Å